Calculated bonds broken and formed (isolated molecules, 298.15 K, bond dissociation enthalpies in kJ/mol, from a machine-learned potential, ±2 kJ/mol)

OCC=Cc1cccc(C(F)(F)F)c1 + OO → OCC=Cc1cccc(O)c1 + OC(F)(F)F: ΔH -275.0 kJ/mol
  broken: C-C in OCC=Cc1cccc(C(F)(F)F)c1 461.6, O-O in OO 209.5
  formed: C-O in OCC=Cc1cccc(O)c1 466.5, C-O in OC(F)(F)F 479.6

OCC=Cc1cccc(F)c1 + F → FF + OCC=Cc1ccccc1: ΔH 467.6 kJ/mol
  broken: F-C in OCC=Cc1cccc(F)c1 528.8, F-H in F 570.3
  formed: F-F in FF 160.4, C-H in OCC=Cc1ccccc1 471.1

OCCC=Cc1cccc(Cc2ccccc2)c1 + Br → OCCC=Cc1cccc(Br)c1 + Cc1ccccc1: ΔH 26.9 kJ/mol
  broken: C-C in OCCC=Cc1cccc(Cc2ccccc2)c1 380.3, Br-H in Br 364.7
  formed: C-Br in OCCC=Cc1cccc(Br)c1 343.4, C-H in Cc1ccccc1 374.7

OCCC=Cc1cccc(Cl)c1 + C → CC=Cc1cccc(Cl)c1 + CCO: ΔH 14.0 kJ/mol
  broken: C-C in OCCC=Cc1cccc(Cl)c1 428.3, C-H in C 438.0
  formed: C-C in CC=Cc1cccc(Cl)c1 426.0, C-H in CCO 426.3